Calculated enthalpies of isomers (isolated molecules, 298.15 K)

C12H15ClO (±0.6 kcal/mol)

isomer	relative enthalpy (kcal/mol)
OC[C@H]1CC[C@@H](c2ccc(Cl)cc2)C1	0.0
COc1ccc([C@H]2CC[C@@H](Cl)C2)cc1	4.7
CC(C)(C)[C@H]1O[C@@H]1c1ccc(Cl)cc1	16.7

C9H15ClFN5OS (±0.3 kcal/mol)

isomer	relative enthalpy (kcal/mol)
NN[C@]1(N)CCCC[C@@H]1O[C@H](Cl)c1nnc(F)s1	0.0
NN[C@]1(N)CCCC[C@H]1O[C@H](Cl)c1nnc(F)s1	0.7
NN[C@]1(N)CCCC[C@H]1O[C@@H](Cl)c1nnc(F)s1	0.9
NN[C@]1(N)CCCC[C@@H]1O[C@@H](Cl)c1nnc(F)s1	5.2

C12H8F3N3O (±0.3 kcal/mol)

isomer	relative enthalpy (kcal/mol)
Oc1ccc(C(F)(F)F)c(/C=C/c2cnncn2)c1	0.0
Oc1ccc(C(F)(F)F)c(/C=C\c2cnncn2)c1	2.9

C6H11NO (±0.18 kcal/mol)

isomer	relative enthalpy (kcal/mol)
C=C(C)[C@H](O)/C=C\N	0.0
C=C(C)[C@H](O)/C=C/N	0.6